**Dumbbell cut from calcium oxide, Ca18O18, computed**

Root-mean-square spreads of the atoms along three axes (Å): as cut 5.8 × 1.6 × 1.5, relaxed 3.0 × 2.0 × 1.8

Energy released: 32.6 eV, ±2%

As cut (Å):
O -9.42 -2.35 0.01
Ca -9.38 -2.31 2.34
Ca -9.43 0.01 -0.00
O -9.38 0.01 2.33
O -7.09 -4.73 0.01
O -7.06 -2.35 -2.34
Ca -7.01 -2.36 -0.01
O -7.06 -2.34 2.35
Ca -7.02 0.02 -2.33
O -7.08 0.02 0.02
Ca -7.04 -0.01 2.35
Ca -7.06 2.35 0.01
O -4.72 -2.35 0.02
Ca -4.67 -2.36 2.37
Ca -4.71 -0.00 -0.03
O -4.68 0.01 2.35
Ca -2.32 -2.34 0.03
O -2.32 -0.01 -0.00
O -0.02 -2.34 -0.02
Ca 0.03 0.00 0.00
Ca 2.32 -2.38 0.01
O 2.35 -2.39 2.36
O 2.36 0.00 0.03
Ca 2.34 0.02 2.32
Ca 4.72 -4.67 -0.02
Ca 4.68 -2.33 -2.36
O 4.68 -2.33 -0.00
Ca 4.71 -2.38 2.36
O 4.73 0.01 -2.32
Ca 4.72 -0.04 0.03
O 4.68 0.01 2.38
O 4.72 2.35 0.02
Ca 7.04 -2.33 0.01
O 7.05 -2.36 2.38
O 7.02 0.03 0.00
Ca 7.03 -0.01 2.32

Relaxed (Å):
O (-5.97, -2.66, 1.01); Ca (-5.35, -2.36, 3.01); Ca (-6.40, -0.59, 0.69); O (-5.22, -0.14, 2.63); O (-3.22, -5.03, 0.45); O (-4.41, -2.36, -2.44); Ca (-4.52, -3.33, -0.48); O (-3.22, -2.40, 3.35); Ca (-4.53, -0.23, -2.51); O (-4.77, 0.40, -0.39); Ca (-3.13, -0.26, 3.43); Ca (-4.62, 1.71, 1.41); O (-2.27, -2.46, -0.14); Ca (-2.12, -3.55, 1.85); Ca (-2.50, -0.15, -0.14); O (-2.55, 1.09, 1.83); Ca (-2.19, -2.40, -2.48); O (-2.36, -0.15, -2.45); O (0.04, -2.16, -2.40); Ca (-0.12, 0.11, -2.43); Ca (0.08, -2.12, -0.11); O (0.09, -3.33, 1.88); O (-0.15, 0.12, -0.15); Ca (-0.28, 1.33, 1.78); Ca (1.93, -4.30, 1.33); Ca (2.21, -2.06, -2.39); O (2.41, -2.92, -0.33); Ca (1.14, -2.02, 3.38); O (2.10, 0.05, -2.31); Ca (2.21, 1.04, -0.30); O (0.83, 0.09, 3.32); O (1.57, 2.37, 1.35); Ca (3.88, -1.91, 1.07); O (2.96, -3.04, 2.67); O (3.59, 0.14, 1.20); Ca (2.64, 1.26, 2.78)

---

**Heart cut from germanium, Ge31H36, heated, 1.5 ps at each temperature**

| temperature (K) | bonds left from before heating | pieces | outcome |
| --- | --- | --- | --- |
| 300 | 100% | 1 | holds its shape |
| 700 | 100% | 1 | holds its shape |
| 1100 | 100% | 1 | holds its shape |
| 1600 | 100% | 1 | bends but holds |
| 2200 | 100% | 1 | holds its shape |

---

**Mushroom cut from silicon carbide, C14H40Si16, heated, 1.5 ps at each temperature**

| temperature (K) | bonds left from before heating | pieces | outcome |
| --- | --- | --- | --- |
| 300 | 100% | 1 | holds its shape |
| 700 | 100% | 1 | holds its shape |
| 1100 | 100% | 1 | holds its shape |
| 1600 | 100% | 1 | holds its shape |
| 2200 | 100% | 1 | holds its shape |

---

**Pyramid cut from gold, Au22**

Root-mean-square spreads of the atoms along three axes (Å): as cut 2.7 × 2.7 × 1.2, relaxed 2.4 × 2.1 × 1.6

Energy released: 8.0 eV, error not measured

---

**Skateboard cut from diamond, C24H36, heated, 1.5 ps at each temperature**

| temperature (K) | bonds left from before heating | pieces | outcome |
| --- | --- | --- | --- |
| 300 | 100% | 1 | holds its shape |
| 700 | 100% | 1 | holds its shape |
| 1100 | 100% | 1 | holds its shape |
| 1600 | 100% | 1 | holds its shape |
| 2200 | 100% | 1 | holds its shape |

Relaxed (Å):
C -3.92 -1.36 -0.81
C -4.82 3.29 -1.01
C -3.65 -2.58 0.07
C -2.66 -1.00 -1.60
C -3.64 2.86 -0.13
C -4.42 4.52 -1.84
C -3.25 -3.77 -0.81
C -2.25 -2.21 -2.47
C -2.50 -2.27 1.03
C -1.49 -0.70 -0.66
C -1.53 0.48 0.32
C -2.45 2.49 -1.04
C -3.22 4.18 -2.72
C -3.27 4.01 0.81
C -4.05 5.67 -0.89
C -1.98 -3.43 -1.59
C -1.23 -1.92 0.25
C -0.47 0.11 1.37
C -1.27 1.86 -0.29
C -2.04 3.74 -1.83
C -2.87 5.24 -0.01
C -0.84 -3.12 -0.61
C -0.14 -1.39 1.18
C -1.67 4.89 -0.89
H -4.74 -1.57 -1.51
H -4.24 -0.52 -0.20
H -5.11 2.47 -1.67
H -5.68 3.53 -0.39
H -4.55 -2.83 0.64
H -2.86 -0.15 -2.26
H -3.94 1.99 0.46
H -5.26 4.83 -2.47
H -4.06 -4.01 -1.50
H -3.08 -4.65 -0.18
H -3.05 -2.44 -3.18
H -1.36 -1.95 -3.05
H -2.78 -1.45 1.70
H -2.29 -3.14 1.66
H -0.59 -0.56 -1.28
H -2.51 0.50 0.81
H -2.82 1.76 -1.76
H -3.48 3.38 -3.41
H -2.93 5.05 -3.31
H -4.13 4.25 1.44
H -2.46 3.73 1.48
H -4.91 5.93 -0.27
H -3.78 6.55 -1.47
H -1.69 -4.27 -2.22
H 0.43 0.71 1.23
H -0.83 0.32 2.38
H -0.95 2.53 0.51
H -0.42 1.78 -0.98
H -1.18 3.49 -2.46
H -2.61 6.06 0.66
H -0.64 -3.99 0.02
H 0.08 -2.90 -1.16
H -0.11 -1.94 2.12
H 0.83 -1.51 0.70
H -0.81 4.62 -0.27
H -1.38 5.76 -1.49

---

**Spiral cut from silver, Ag56**

Root-mean-square spreads of the atoms along three axes (Å): as cut 4.5 × 4.5 × 3.6, relaxed 3.3 × 2.7 × 2.2

Energy released: 37.4 eV, error not measured

As cut (Å):
Ag (-6.10, -4.07, 6.08); Ag (-6.08, -2.05, 4.08); Ag (-6.07, 0.01, 6.08); Ag (-6.06, 2.08, 4.08); Ag (-4.06, -6.11, 6.08); Ag (-4.04, -4.05, 4.02); Ag (-4.07, -2.03, 6.12); Ag (-4.06, 0.02, 4.09); Ag (-4.06, 2.02, 6.09); Ag (-4.04, 2.01, 14.22); Ag (-4.07, 4.08, 4.06); Ag (-4.06, 4.06, 12.21); Ag (-2.05, -8.13, 6.11); Ag (-2.04, -6.10, 8.10); Ag (-2.03, 4.04, 2.05); Ag (-2.04, 4.07, 10.16); Ag (-2.01, 6.07, 4.08); Ag (-2.01, 6.10, 12.17); Ag (-0.01, -8.08, 8.13); Ag (-0.03, -6.08, 6.09); Ag (0.01, 4.04, 4.06); Ag (-0.00, 4.10, 12.17); Ag (0.00, 6.08, 2.03); Ag (0.01, 6.08, 10.18); Ag (2.01, -8.15, 6.09); Ag (2.06, -6.11, 8.12); Ag (2.03, 4.07, 2.02); Ag (2.05, 4.05, 10.16); Ag (2.03, 6.10, 4.04); Ag (2.01, 6.13, 12.15); Ag (4.05, -8.08, 8.12); Ag (4.06, -6.07, 6.09); Ag (4.06, -4.07, 8.13); Ag (4.05, 2.03, 2.06); Ag (4.08, 2.04, 10.09); Ag (4.08, 4.10, 4.04); Ag (4.04, 4.07, 12.19); Ag (4.06, 6.10, 1.99); Ag (4.06, 6.10, 10.18); Ag (6.10, -6.10, 8.16); Ag (6.07, -4.06, 10.14); Ag (6.08, -2.03, -0.04); Ag (6.09, -2.01, 8.14); Ag (6.08, -0.01, 2.01); Ag (6.08, 0.03, 10.14); Ag (6.08, 2.05, -0.02); Ag (6.07, 2.04, 8.17); Ag (6.06, 4.05, 2.02); Ag (6.07, 4.06, 10.14); Ag (8.08, -4.05, 8.13); Ag (8.07, -2.06, 2.02); Ag (8.10, -2.05, 10.13); Ag (8.13, 0.01, 0.02); Ag (8.15, -0.06, 8.09); Ag (8.12, 2.02, 2.02); Ag (8.15, 2.03, 10.16)

Relaxed (Å):
Ag -2.60 -1.25 8.90
Ag -2.12 -2.20 4.53
Ag -2.75 -0.29 6.38
Ag -3.02 0.33 3.70
Ag -2.26 -3.34 7.14
Ag 0.58 -2.69 4.24
Ag -0.27 -1.54 6.83
Ag -0.36 0.01 4.30
Ag -0.27 1.35 7.03
Ag -0.35 0.11 9.55
Ag -2.52 2.33 5.63
Ag -2.64 1.58 8.49
Ag -1.08 -4.73 5.03
Ag -0.27 -2.70 9.34
Ag -1.22 2.38 3.18
Ag -1.76 4.12 7.62
Ag -0.77 4.42 5.11
Ag -2.87 3.90 10.11
Ag 0.30 -4.57 7.40
Ag 2.31 -2.87 6.46
Ag 1.23 2.42 4.79
Ag -0.40 2.83 9.70
Ag 0.62 4.35 2.71
Ag 0.21 6.23 7.12
Ag 1.68 -5.15 4.96
Ag 2.37 -3.68 9.21
Ag 1.39 1.65 2.23
Ag 1.12 3.69 7.29
Ag 1.87 5.32 5.02
Ag -0.61 5.57 9.68
Ag 2.91 -5.63 7.37
Ag 3.33 -3.26 3.77
Ag 1.94 -1.05 8.59
Ag 1.86 -0.04 5.94
Ag 1.96 1.65 9.01
Ag 3.63 3.38 5.95
Ag 1.94 4.40 9.81
Ag 3.23 3.65 3.17
Ag 3.04 5.63 7.55
Ag 4.79 -4.10 6.02
Ag 5.04 -4.58 8.84
Ag 4.90 -1.18 2.73
Ag 4.48 -2.02 8.09
Ag 4.33 -1.24 5.39
Ag 4.09 0.08 9.97
Ag 2.20 -0.75 3.23
Ag 4.05 0.78 7.30
Ag 3.90 1.24 4.21
Ag 4.24 3.24 8.62
Ag 6.98 -3.16 7.47
Ag 6.65 -2.42 4.76
Ag 6.60 -1.32 9.59
Ag 6.54 0.35 4.31
Ag 6.75 -0.48 6.90
Ag 6.10 2.25 6.26
Ag 6.28 1.37 8.90